**Computed vibrations (gas phase, harmonic)**

CN(C)c1cnccc1C#N, C8H9N3

Frequencies (harmonic, cm-1): 78, 116, 129, 160, 183, 256, 302, 318, 368, 391, 406, 471, 526, 565, 604, 614, 730, 773, 815, 846, 929, 972, 981, 1080, 1085, 1122, 1161, 1175, 1191, 1235, 1242, 1262, 1323, 1381, 1447, 1453, 1482, 1494, 1507, 1510, 1525, 1538, 1592, 1627, 2278, 2977, 2987, 3093, 3103, 3140, 3171, 3191, 3204, 3214
Zero-point energy: 420.6 kJ/mol
Entropy at 298.15 K (vibrations below 60 cm^-1 counted as 60): 409.0 J/(mol K)
Rotational constants (GHz): 1.432, 1.178, 0.686

C#C[C@@H]1C[C@@H](CC)[C@@H](C#N)[C@H]1C(F)(F)F, C11H12F3N

Frequencies (harmonic, cm-1): 19, 53, 64, 89, 112, 124, 158, 162, 184, 230, 247, 266, 320, 358, 374, 394, 426, 470, 518, 546, 573, 590, 635, 653, 660, 707, 745, 790, 818, 864, 893, 925, 961, 971, 1031, 1033, 1072, 1096, 1104, 1148, 1166, 1173, 1200, 1211, 1249, 1268, 1280, 1292, 1312, 1314, 1353, 1358, 1362, 1389, 1406, 1422, 1432, 1495, 1503, 1510, 1515, 2177, 2290, 3023, 3036, 3040, 3062, 3074, 3078, 3088, 3105, 3110, 3123, 3130, 3462
Zero-point energy: 552.6 kJ/mol
Entropy at 298.15 K (vibrations below 60 cm^-1 counted as 60): 509.7 J/(mol K)
Rotational constants (GHz): 0.791, 0.504, 0.371

[SiH3]c1nccc(Oc2ccccc2)n1, C10H10N2OSi

Frequencies (harmonic, cm-1): 7, 34, 44, 58, 145, 151, 186, 253, 328, 400, 407, 417, 419, 481, 562, 579, 623, 636, 661, 701, 706, 712, 782, 804, 841, 845, 852, 918, 926, 960, 961, 970, 982, 997, 1003, 1006, 1021, 1043, 1092, 1095, 1172, 1181, 1211, 1231, 1259, 1319, 1340, 1346, 1367, 1466, 1490, 1529, 1606, 1606, 1647, 1649, 2260, 2267, 2285, 3184, 3187, 3195, 3204, 3210, 3215, 3227
Zero-point energy: 462.1 kJ/mol
Entropy at 298.15 K (vibrations below 60 cm^-1 counted as 60): 470.7 J/(mol K)
Rotational constants (GHz): 1.070, 0.392, 0.319

O=C(N[C@@H]1CC[C@@H]2CC[C@@H]21)c1ccccc1, C14H17NO

Frequencies (harmonic, cm-1): 23, 36, 54, 62, 97, 159, 182, 244, 264, 277, 355, 367, 410, 415, 462, 469, 564, 580, 602, 625, 684, 702, 721, 738, 757, 812, 828, 832, 863, 867, 880, 925, 946, 958, 970, 974, 995, 997, 1013, 1018, 1029, 1047, 1075, 1092, 1102, 1120, 1155, 1174, 1180, 1193, 1200, 1203, 1228, 1244, 1261, 1271, 1275, 1289, 1314, 1324, 1330, 1338, 1351, 1354, 1364, 1394, 1480, 1480, 1492, 1496, 1510, 1523, 1553, 1629, 1652, 1728, 3019, 3042, 3049, 3057, 3073, 3093, 3096, 3107, 3109, 3116, 3128, 3177, 3186, 3196, 3206, 3213, 3647
Zero-point energy: 745.8 kJ/mol
Entropy at 298.15 K (vibrations below 60 cm^-1 counted as 60): 492.6 J/(mol K)
Rotational constants (GHz): 1.410, 0.246, 0.242

O=C(N[C@@H]1CC[C@H]2CC[C@H]21)c1ccccc1, C14H17NO

Frequencies (harmonic, cm-1): 31, 38, 55, 78, 102, 159, 186, 218, 246, 300, 357, 364, 394, 411, 435, 478, 536, 590, 625, 680, 696, 706, 722, 741, 757, 813, 830, 841, 863, 866, 879, 931, 945, 960, 967, 978, 990, 995, 1012, 1018, 1040, 1043, 1053, 1078, 1099, 1101, 1150, 1168, 1174, 1191, 1198, 1200, 1212, 1244, 1259, 1267, 1278, 1285, 1313, 1322, 1324, 1332, 1344, 1351, 1361, 1397, 1480, 1480, 1490, 1495, 1509, 1518, 1547, 1629, 1652, 1727, 3045, 3050, 3057, 3064, 3068, 3072, 3094, 3096, 3111, 3128, 3131, 3176, 3186, 3196, 3206, 3214, 3649
Zero-point energy: 745.5 kJ/mol
Entropy at 298.15 K (vibrations below 60 cm^-1 counted as 60): 491.2 J/(mol K)
Rotational constants (GHz): 1.498, 0.245, 0.231

N#C[C@@H]1CCC[C@H](CN)O1, C7H12N2O

Frequencies (harmonic, cm-1): 94, 113, 128, 153, 218, 262, 285, 330, 372, 417, 465, 484, 542, 546, 571, 829, 856, 868, 891, 910, 945, 982, 1018, 1071, 1075, 1101, 1134, 1138, 1161, 1194, 1217, 1238, 1286, 1308, 1333, 1339, 1356, 1381, 1393, 1404, 1411, 1455, 1480, 1488, 1503, 1506, 1656, 2300, 2984, 2990, 2996, 3031, 3038, 3054, 3078, 3091, 3096, 3109, 3512, 3599
Zero-point energy: 501.2 kJ/mol
Entropy at 298.15 K (vibrations below 60 cm^-1 counted as 60): 402.9 J/(mol K)
Rotational constants (GHz): 1.799, 1.038, 0.693